Proton affinities of C=CC(C(=O)OC)S(C)=O, computed (gas phase, 298.15 K, ±0.02 eV):

{"ion_formed": "C=CC(C(=O)OC)S(C)=[OH+]", "atom": "O", "proton_affinity_ev": 9.381}